Deprotonation enthalpies, computed (gas phase, 298.15 K, ±2 kJ/mol)

CN(C)C1CCC(S)C1=O:

ion formed,atom,deprotonation enthalpy (kJ/mol)
CN(C)C1CCC([S-])C1=O,S,1428.9
CN(C)C1CC[C-](S)C1=O,C,1468.1
CN(C)[C-]1CCC(S)C1=O,C,1476.0

O=[N+]([O-])c1ccc(O)cc1:

ion formed,atom,deprotonation enthalpy (kJ/mol)
O=[N+]([O-])c1ccc([O-])cc1,O,1370.5

NC(=O)c1nnsn1:

ion formed,atom,deprotonation enthalpy (kJ/mol)
[NH-]C(=O)c1nnsn1,N,1464.5